Calculated enthalpies of isomers of C10H13NO2 (gas phase, 298.15 K, machine-learned potential, ±1 kJ/mol)

{"isomer": "C=C/C=C(\\NC(C)=O)C(=O)C(=C)C", "enthalpy_above_the_lowest_of_these_kj_per_mol": 0}
{"isomer": "C=C/C=C(/NC(C)=O)C(=O)C(=C)C", "enthalpy_above_the_lowest_of_these_kj_per_mol": 7}